**Computed enthalpies of isomers (gas phase, 298.15 K, from a machine-learned potential, ±1 kJ/mol)**

**C13H19N3O3S2**

isomer,ΔH relative to the lowest isomer listed (kJ/mol)
CS[C@H]1C[C@@H](NC(=O)c2cnns2)CCC[C@@H](C(=O)O)C1,0
CS[C@H]1C[C@@H](NC(=O)c2cnns2)CCC[C@H](C(=O)O)C1,1
CS[C@H]1C[C@H](NC(=O)c2cnns2)CCC[C@@H](C(=O)O)C1,2
CS[C@H]1C[C@H](NC(=O)c2cnns2)CCC[C@H](C(=O)O)C1,3

**C16H20N2S2**

isomer,ΔH relative to the lowest isomer listed (kJ/mol)
C[C@H]1CSCCCC[C@H]1/C=C/c1cccc2nnsc12,0
C[C@H]1CSCCCC[C@H]1/C=C\c1cccc2nnsc12,1
C[C@H]1CSCCCC[C@@H]1/C=C/c1cccc2nnsc12,2
C[C@H]1CSCCCC[C@@H]1/C=C\c1cccc2nnsc12,2

**C7H10N2**

isomer,ΔH relative to the lowest isomer listed (kJ/mol)
N#CC/N=C/CC1CC1,0
N#CC/N=C\CC1CC1,10

**C7H13FO**

isomer,ΔH relative to the lowest isomer listed (kJ/mol)
CC(C)C/C(O)=C/CF,0
CC(C)C/C(O)=C\CF,6